Bonds broken and formed, calculated (isolated molecules, 298.15 K, bond dissociation enthalpies in kJ/mol, from a machine-learned potential, ±3 kJ/mol)

NC(=O)c1ccc2ccc(Br)nc2c1 + C → CNC(=O)c1ccc2ccc(Br)nc2c1 + [H][H]: ΔH 74.2 kJ/mol
  broken: N-H in NC(=O)c1ccc2ccc(Br)nc2c1 465.0, C-H in C 438.0
  formed: N-C in CNC(=O)c1ccc2ccc(Br)nc2c1 393.4, H-H in [H][H] 435.4